**Vibrations, computed (isolated molecules, harmonic)**

COc1ccc(CC(=O)OC(=O)CC(C)=O)cc1, C13H14O5

Vibrational wavenumbers, cm⁻¹: 11, 24, 33, 48, 56, 81, 90, 106, 144, 164, 181, 221, 235, 262, 290, 319, 334, 370, 397, 424, 453, 470, 520, 529, 549, 558, 571, 646, 663, 710, 742, 781, 819, 825, 843, 850, 882, 892, 937, 952, 970, 984, 997, 1032, 1052, 1083, 1128, 1140, 1183, 1183, 1198, 1198, 1209, 1215, 1242, 1260, 1289, 1338, 1353, 1361, 1380, 1401, 1436, 1454, 1456, 1473, 1480, 1486, 1507, 1518, 1559, 1633, 1669, 1776, 1819, 1840, 3022, 3042, 3057, 3072, 3090, 3103, 3117, 3127, 3159, 3166, 3170, 3175, 3205, 3222
Zero-point energy: 6.820 eV
Entropy at 298.15 K (vibrations below 60 cm^-1 counted as 60): 574.8 J/(mol K)
Rotational constants (GHz): 0.980, 0.195, 0.176

O=C/C=C/C=C/C=C\c1ccccc1, C13H12O

Vibrational wavenumbers, cm⁻¹: 30, 37, 72, 92, 108, 161, 189, 233, 244, 266, 345, 387, 414, 428, 461, 532, 543, 607, 626, 695, 713, 749, 789, 826, 840, 863, 902, 941, 964, 992, 993, 1007, 1012, 1017, 1037, 1049, 1094, 1105, 1138, 1174, 1184, 1200, 1204, 1225, 1260, 1310, 1319, 1327, 1332, 1357, 1414, 1448, 1481, 1531, 1611, 1627, 1651, 1664, 1672, 1738, 2921, 3137, 3149, 3155, 3167, 3172, 3176, 3184, 3184, 3193, 3201, 3210
Zero-point energy: 5.708 eV
Entropy at 298.15 K (vibrations below 60 cm^-1 counted as 60): 478.0 J/(mol K)
Rotational constants (GHz): 1.674, 0.216, 0.197

O=C/C=C/C=C\C=C/c1ccccc1, C13H12O

Vibrational wavenumbers, cm⁻¹: 22, 40, 74, 83, 105, 159, 190, 214, 240, 268, 375, 412, 424, 432, 467, 535, 557, 624, 639, 707, 724, 762, 787, 808, 830, 862, 873, 940, 975, 992, 994, 1007, 1014, 1015, 1022, 1030, 1050, 1102, 1128, 1169, 1174, 1201, 1211, 1230, 1264, 1284, 1324, 1333, 1358, 1398, 1417, 1470, 1486, 1530, 1601, 1624, 1650, 1664, 1666, 1740, 2918, 3150, 3157, 3166, 3176, 3180, 3183, 3184, 3188, 3194, 3201, 3210
Zero-point energy: 5.715 eV
Entropy at 298.15 K (vibrations below 60 cm^-1 counted as 60): 476.3 J/(mol K)
Rotational constants (GHz): 2.955, 0.197, 0.188

O=C/C=C/C=C\C=C\c1ccccc1, C13H12O

Vibrational wavenumbers, cm⁻¹: 15, 42, 71, 83, 122, 133, 173, 216, 237, 288, 302, 399, 406, 438, 448, 530, 543, 612, 627, 693, 698, 755, 790, 850, 858, 865, 879, 928, 961, 987, 993, 1005, 1012, 1016, 1024, 1046, 1051, 1102, 1140, 1173, 1183, 1201, 1224, 1242, 1277, 1293, 1317, 1340, 1352, 1363, 1409, 1454, 1486, 1532, 1608, 1628, 1648, 1663, 1670, 1739, 2916, 3142, 3151, 3157, 3174, 3175, 3180, 3183, 3186, 3193, 3200, 3210
Zero-point energy: 5.704 eV
Entropy at 298.15 K (vibrations below 60 cm^-1 counted as 60): 481.6 J/(mol K)
Rotational constants (GHz): 1.762, 0.205, 0.183

C[S@](=O)c1cccc(/C=C/c2cccs2)c1, C13H12OS2

Vibrational wavenumbers, cm⁻¹: 18, 38, 54, 65, 94, 116, 122, 203, 232, 241, 269, 296, 307, 329, 364, 430, 446, 490, 502, 559, 569, 599, 650, 689, 701, 702, 708, 716, 770, 790, 831, 867, 872, 916, 920, 923, 929, 952, 974, 978, 993, 1010, 1064, 1090, 1099, 1107, 1126, 1184, 1220, 1230, 1256, 1294, 1321, 1329, 1342, 1347, 1398, 1452, 1462, 1469, 1472, 1507, 1562, 1618, 1639, 1680, 3043, 3140, 3154, 3157, 3163, 3174, 3180, 3194, 3203, 3209, 3227, 3255
Zero-point energy: 5.803 eV
Entropy at 298.15 K (vibrations below 60 cm^-1 counted as 60): 524.4 J/(mol K)
Rotational constants (GHz): 0.964, 0.171, 0.149

C[S@](=O)c1cccc(/C=C\c2cccs2)c1, C13H12OS2

Vibrational wavenumbers, cm⁻¹: 19, 27, 49, 65, 104, 133, 162, 190, 234, 240, 264, 279, 333, 363, 416, 449, 465, 487, 516, 544, 567, 608, 654, 680, 696, 707, 711, 751, 764, 795, 820, 853, 870, 899, 919, 928, 946, 954, 976, 983, 1004, 1012, 1059, 1093, 1097, 1105, 1122, 1141, 1178, 1196, 1242, 1277, 1304, 1329, 1339, 1391, 1431, 1450, 1452, 1469, 1472, 1510, 1565, 1614, 1642, 1673, 3039, 3148, 3152, 3155, 3170, 3171, 3179, 3195, 3207, 3211, 3224, 3256
Zero-point energy: 5.808 eV
Entropy at 298.15 K (vibrations below 60 cm^-1 counted as 60): 516.2 J/(mol K)
Rotational constants (GHz): 0.652, 0.307, 0.233